Reaction enthalpies from bond strengths (computed, gas phase, 298.15 K, bond dissociation enthalpies in kcal/mol, ±0.6 kcal/mol)

CC(=O)NCNC(=O)CCc1ccccc1 + hydrogen fluoride (F) -> fluorobenzene (Fc1ccccc1) + CCC(=O)NCNC(C)=O
Broken: C-C in CC(=O)NCNC(=O)CCc1ccccc1 105.3, F-H in hydrogen fluoride (F) 136.3
Formed: C-F in fluorobenzene (Fc1ccccc1) 126.6, C-H in CCC(=O)NCNC(C)=O 101.6
ΔH = 241.6 - 228.2 = 13.4 kcal/mol

CC(=O)NCNC(=O)CNC(C)=O + hydrogen peroxide (OO) -> CC(=O)NCO + CC(=O)NCC(=O)NO
Broken: C-N in CC(=O)NCNC(=O)CNC(C)=O 96.6, O-O in hydrogen peroxide (OO) 50.1
Formed: C-O in CC(=O)NCO 93.0, N-O in CC(=O)NCC(=O)NO 72.1
ΔH = 146.7 - 165.1 = -18.4 kcal/mol

CC(=O)NCOC(F)(F)F + hydrogen fluoride (F) -> CC(=O)NF + COC(F)(F)F
Broken: N-C in CC(=O)NCOC(F)(F)F 97.3, F-H in hydrogen fluoride (F) 136.3
Formed: N-F in CC(=O)NF 71.9, C-H in COC(F)(F)F 100.8
ΔH = 233.6 - 172.7 = 60.9 kcal/mol

CC(=O)NC[SiH3] + hydrogen bromide (Br) -> CC(=O)Br + NC[SiH3]
Broken: C-N in CC(=O)NC[SiH3] 92.6, Br-H in hydrogen bromide (Br) 87.2
Formed: C-Br in CC(=O)Br 69.3, N-H in NC[SiH3] 96.2
ΔH = 179.8 - 165.5 = 14.3 kcal/mol